# Effects of one substituent (computed, gas phase, 298.15 K, from a machine-learned potential, ±0.4 kcal/mol)

## Bond dissociation enthalpy

substituent: molecule; product; bond dissociation enthalpy (kcal/mol)
H: C=CC(OC(C)=O)C(N)=O; C=CC([O])C(N)=O + C[C]=O; 97.2
cyclopropyl: C=CC(OC(=O)CC1CC1)C(N)=O; C=CC([O])C(N)=O + O=[C]CC1CC1; 97.2
mercapto: C=CC(OC(=O)CS)C(N)=O; C=CC([O])C(N)=O + O=[C]CS; 97.3
allyl: C=CCCC(=O)OC(C=C)C(N)=O; C=CCC[C]=O + C=CC([O])C(N)=O; 98.5
4-chlorophenyl: C=CC(OC(=O)Cc1ccc(Cl)cc1)C(N)=O; C=CC([O])C(N)=O + O=[C]Cc1ccc(Cl)cc1; 99.4
methylthio: C=CC(OC(=O)CSC)C(N)=O; C=CC([O])C(N)=O + CSC[C]=O; 99.4
4-aminophenyl: C=CC(OC(=O)Cc1ccc(N)cc1)C(N)=O; C=CC([O])C(N)=O + Nc1ccc(C[C]=O)cc1; 100.1
methoxycarbonyl: C=CC(OC(=O)CC(=O)OC)C(N)=O; C=CC([O])C(N)=O + COC(=O)C[C]=O; 101.3
methylsulfonyl: C=CC(OC(=O)CS(C)(=O)=O)C(N)=O; C=CC([O])C(N)=O + CS(=O)(=O)C[C]=O; 102.0

## Deprotonation enthalpy

substituent: molecule; product; deprotonation enthalpy (kcal/mol)
nitro: NC(=O)C[N+](=O)[O-]; [NH-]C(=O)C[N+](=O)[O-]; 346.1
methylsulfinyl: CS(=O)CC(N)=O; CS(=O)CC([NH-])=O; 350.4
4-(trifluoromethyl)phenyl: NC(=O)Cc1ccc(C(F)(F)F)cc1; [NH-]C(=O)Cc1ccc(C(F)(F)F)cc1; 350.9
formyl: NC(=O)CC=O; [NH-]C(=O)CC=O; 352.4
mercapto: NC(=O)CS; [NH-]C(=O)CS; 352.7
4-chlorophenyl: NC(=O)Cc1ccc(Cl)cc1; [NH-]C(=O)Cc1ccc(Cl)cc1; 353.5
phenoxy: NC(=O)COc1ccccc1; [NH-]C(=O)COc1ccccc1; 354.6
propargyl: C#CCCC(N)=O; C#CCCC([NH-])=O; 356.5
2-furyl: NC(=O)Cc1ccco1; [NH-]C(=O)Cc1ccco1; 356.9
benzyl: NC(=O)CCc1ccccc1; [NH-]C(=O)CCc1ccccc1; 357.5
methylthio: CSCC(N)=O; CSCC([NH-])=O; 357.8
vinyl: C=CCC(N)=O; C=CCC([NH-])=O; 358.0
4-methoxyphenyl: COc1ccc(CC(N)=O)cc1; COc1ccc(CC([NH-])=O)cc1; 358.3
trimethylsilyl: C[Si](C)(C)CC(N)=O; C[Si](C)(C)CC([NH-])=O; 358.8
isopropenyl: C=C(C)CC(N)=O; C=C(C)CC([NH-])=O; 359.3
cyclobutyl: NC(=O)CC1CCC1; [NH-]C(=O)CC1CCC1; 360.0
dimethylamino: CN(C)CC(N)=O; CN(C)CC([NH-])=O; 361.8
methyl: CCC(N)=O; CCC([NH-])=O; 361.8
propynyl: CC#CCC(N)=O; CC#CCC([NH-])=O; 362.0
H: CC(N)=O (acetamide); CC([NH-])=O; 362.3

substituent: molecule; product; deprotonation enthalpy (kcal/mol)
nitro: O=[N+]([O-])CBr; O=[N+]([O-])[CH-]Br; 345.5
formyl: O=CCBr; O=C[CH-]Br; 353.0
methylsulfonyl: CS(=O)(=O)CBr; CS(=O)(=O)[CH-]Br; 355.4
carboxy: O=C(O)CBr; O=C(O)[CH-]Br; 357.6
acetyl: CC(=O)CBr; CC(=O)[CH-]Br; 357.8
cyano: N#CCBr; N#C[CH-]Br; 358.4
methylsulfinyl: CS(=O)CBr; CS(=O)[CH-]Br; 361.2
methoxycarbonyl: COC(=O)CBr; COC(=O)[CH-]Br; 361.2
carbamoyl: NC(=O)CBr; NC(=O)[CH-]Br; 365.2